**Reaction thermochemistry (calculated, isolated molecules, 298.15 K, ±0.03 eV)**

| reaction | type | heat of reaction (eV) | ΔG (eV) |
| --- | --- | --- | --- |
| O=C(O)N1CCC([N+](=O)[O-])C1 + ClCl -> O=C(O)N1CCC(Cl)([N+](=O)[O-])C1 + Cl | chlorination of a saturated carbon | -1.079 | -1.043 |
| O=C(O)N1CCC([N+](=O)[O-])C1 + ClCl -> O=C(O)N1CC(Cl)C([N+](=O)[O-])C1 + Cl | chlorination of a saturated carbon | -1.194 | -1.163 |
| O=C(O)N1CCC([N+](=O)[O-])C1 + CO -> COC(=O)N1CCC([N+](=O)[O-])C1 + O | esterification with methanol | -0.188 | -0.138 |
| O=C(O)N1CCC([N+](=O)[O-])C1 + CN -> CNC(=O)N1CCC([N+](=O)[O-])C1 + O | condensation of the acid with methylamine | -0.188 | -0.148 |